**Conformers (computed, isolated molecules, atoms numbered as in the SMILES, hydrogens last, from a machine-learned potential, ±0.4 kJ/mol)**

CSc1c(NC(C)=O)cccc1NC(=O)c1ncncc1CCO:

conformer: shape | relative energy (kJ/mol)
1: C1-S2-C3-C4 -94°; C3-C4-N5-C6 175°; C4-N5-C6-C7 -178°; C11-C12-N13-C14 4°; C12-N13-C14-O15 0°; hydrogen bond N13-H···N17 2.05 Å; hydrogen bond O24-H···O15 1.93 Å | 0.00
2: C1-S2-C3-C4 97°; C3-C4-N5-C6 -175°; C4-N5-C6-C7 177°; C11-C12-N13-C14 -6°; C12-N13-C14-O15 1°; hydrogen bond N13-H···N17 2.06 Å | 5.90
3: C1-S2-C3-C4 -98°; C3-C4-N5-C6 177°; C4-N5-C6-C7 -179°; C11-C12-N13-C14 10°; C12-N13-C14-O15 -3°; hydrogen bond N13-H···N17 2.07 Å | 8.49
4: C1-S2-C3-C4 96°; C3-C4-N5-C6 -177°; C4-N5-C6-C7 -177°; C11-C12-N13-C14 -5°; C12-N13-C14-O15 0°; hydrogen bond N13-H···N17 2.05 Å | 9.19
5: C1-S2-C3-C4 -100°; C3-C4-N5-C6 -180°; C4-N5-C6-C7 178°; C11-C12-N13-C14 11°; C12-N13-C14-O15 -2°; hydrogen bond N13-H···N17 2.06 Å | 14.46

CP(C)C1=C[C@@H](c2ccc(Cl)cc2)C1:

1: C1-P2-C4-C5 -122°; C5-C6-C7-C8 37° | 0.00
2: C1-P2-C4-C5 18°; C5-C6-C7-C8 -140° | 0.77
3: C1-P2-C4-C5 132°; C5-C6-C7-C8 39° | 1.94
4: C1-P2-C4-C5 124°; C5-C6-C7-C8 30° | 2.05

OB(O)[C@@H]1CC[C@@H]2SCC[C@@H]2N1:

1: H13-O1-B2-O3 1°; O1-B2-O3-H14 -179°; O1-B2-C4-C5 -36°; B2 on C4 equatorial; S8 on C7 axial; C10 on C11 equatorial; hydrogen bond O3-H···N12 2.20 Å | 0.00
2: H13-O1-B2-O3 178°; O1-B2-O3-H14 -2°; O1-B2-C4-C5 95°; B2 on C4 equatorial; S8 on C7 axial; C10 on C11 equatorial; hydrogen bond O1-H···N12 2.25 Å | 3.43
3: H13-O1-B2-O3 1°; O1-B2-O3-H14 -177°; O1-B2-C4-C5 163°; B2 on C4 equatorial; S8 on C7 axial; C10 on C11 equatorial | 12.10
4: H13-O1-B2-O3 0°; O1-B2-O3-H14 1°; O1-B2-C4-C5 -33°; B2 on C4 equatorial; S8 on C7 axial; C10 on C11 equatorial | 24.30

OB(O)[C@@H]1CC[C@H]2SCC[C@H]2N1:

1: H13-O1-B2-O3 -2°; O1-B2-O3-H14 178°; O1-B2-C4-C5 -81°; B2 on C4 equatorial; S8 on C7 equatorial; C10 on C11 axial; hydrogen bond O3-H···N12 2.23 Å | 0.00
2: H13-O1-B2-O3 178°; O1-B2-O3-H14 178°; O1-B2-C4-C5 96°; B2 on C4 equatorial; S8 on C7 equatorial; C10 on C11 axial; hydrogen bond O1-H···N12 2.23 Å | 9.83
3: H13-O1-B2-O3 1°; O1-B2-O3-H14 1°; O1-B2-C4-C5 -31°; B2 on C4 equatorial; S8 on C7 equatorial; C10 on C11 axial | 22.16
4: H13-O1-B2-O3 -3°; O1-B2-O3-H14 3°; O1-B2-C4-C5 45° | 37.78
5: H13-O1-B2-O3 -3°; O1-B2-O3-H14 3°; O1-B2-C4-C5 49° | 40.05

Nc1ccc(/C=C/[C@@H](O)C=O)cc1:

1: H14-N1-C2-C3 -157°; C4-C5-C6-C7 172°; C6-C7-C8-O9 130°; C7-C8-O9-H21 124°; C7-C8-C10-O11 -122°; hydrogen bond O9-H···O11 2.04 Å | 0.00
2: H14-N1-C2-C3 156°; C4-C5-C6-C7 175°; C6-C7-C8-O9 -7°; C7-C8-O9-H21 124°; C7-C8-C10-O11 -125°; hydrogen bond O9-H···O11 2.03 Å | 1.61
3: H14-N1-C2-C3 -26°; C4-C5-C6-C7 -4°; C6-C7-C8-O9 125°; C7-C8-O9-H21 -48°; C7-C8-C10-O11 89° | 12.91
4: H14-N1-C2-C3 -26°; C4-C5-C6-C7 -170°; C6-C7-C8-O9 -6°; C7-C8-O9-H21 -170°; C7-C8-C10-O11 97° | 13.66

COC[C@H]1CC[C@@H](CC(C)=O)CC1:

1: C1-O2-C3-C4 67°; O2-C3-C4-C5 52°; C6-C7-C8-C9 -168°; C7-C8-C9-C10 -167°; C3 on C4 axial; C8 on C7 equatorial | 0.00
2: C1-O2-C3-C4 67°; O2-C3-C4-C5 51°; C6-C7-C8-C9 -70°; C7-C8-C9-C10 167°; C3 on C4 axial; C8 on C7 equatorial | 0.33
3: C1-O2-C3-C4 -68°; O2-C3-C4-C5 -175°; C6-C7-C8-C9 -57°; C7-C8-C9-C10 -66°; C3 on C4 axial; C8 on C7 equatorial | 3.26
4: C1-O2-C3-C4 180°; O2-C3-C4-C5 -63°; C6-C7-C8-C9 -180°; C7-C8-C9-C10 59°; C3 on C4 axial; C8 on C7 equatorial | 3.43
5: C1-O2-C3-C4 68°; O2-C3-C4-C5 53°; C6-C7-C8-C9 62°; C7-C8-C9-C10 -176°; C3 on C4 axial; C8 on C7 equatorial | 5.70